# Tautomeric equilibria, computed (gas phase, 298.15 K, ±0.4 kcal/mol)

tautomer A,tautomer B,ΔH (A to B) (kcal/mol),ΔG (A to B) (kcal/mol),B at equilibrium (%)
c1cc2nc[nH]c2cn1,c1cc2[nH]cnc2cn1,-0.4,-0.4,65
c1nc2cc[nH]cc-2n1,c1cc2[nH]cnc2cn1,-8.3,-8.4,>99